Calculated bond strengths of CC(=O)CC(O)OC(F)(F)F (isolated molecules, 298.15 K, ±2 kJ/mol)

{"bond": "C-C", "radicals_formed": "C[C]=O + [CH2]C(O)OC(F)(F)F", "bond_dissociation_enthalpy_kj_per_mol": 362.0}
{"bond": "C-C", "radicals_formed": "[CH2]C(C)=O + O[CH]OC(F)(F)F", "bond_dissociation_enthalpy_kj_per_mol": 364.6}
{"bond": "C-C", "radicals_formed": "[CH3] + O=[C]CC(O)OC(F)(F)F", "bond_dissociation_enthalpy_kj_per_mol": 365.1}
{"bond": "C-H", "radicals_formed": "CC(=O)[CH]C(O)OC(F)(F)F + [H]", "bond_dissociation_enthalpy_kj_per_mol": 402.5}
{"bond": "C-H", "radicals_formed": "[CH2]C(=O)CC(O)OC(F)(F)F + [H]", "bond_dissociation_enthalpy_kj_per_mol": 402.9}
{"bond": "C-H", "radicals_formed": "CC(=O)C[C](O)OC(F)(F)F + [H]", "bond_dissociation_enthalpy_kj_per_mol": 416.6}
{"bond": "C-O", "radicals_formed": "CC(=O)C[CH]O + [O]C(F)(F)F", "bond_dissociation_enthalpy_kj_per_mol": 419.1}
{"bond": "C-O", "radicals_formed": "CC(=O)C[CH]OC(F)(F)F + [OH]", "bond_dissociation_enthalpy_kj_per_mol": 429.3}
{"bond": "C-O", "radicals_formed": "CC(=O)CC([O])O + F[C](F)F", "bond_dissociation_enthalpy_kj_per_mol": 435.6}
{"bond": "O-H", "radicals_formed": "CC(=O)CC([O])OC(F)(F)F + [H]", "bond_dissociation_enthalpy_kj_per_mol": 452.8}
{"bond": "C-F", "radicals_formed": "CC(=O)CC(O)O[C](F)F + [F]", "bond_dissociation_enthalpy_kj_per_mol": 532.9}